Distorted molecules, calculated positions (Å) and forces (eV/Å, ±0.009). Atoms in the order of the SMILES, hydrogens last

O/C(=C/F)Cc1ccc(C(F)(F)F)cc1:

Energy above the relaxed shape: 4.760 eV

{"atoms": ["O", "C", "C", "F", "C", "C", "C", "C", "C", "C", "F", "F", "F", "C", "C", "H", "H", "H", "H", "H", "H", "H", "H"],
 "positions": [[1.158, 2.481, -1.443], [0.571, 1.455, -2.228], [1.052, 1.292, -3.386], [0.604, 0.404, -4.301], [-0.676, 0.903, -1.713], [-0.498, 0.247, -0.547], [-1.057, 0.721, 0.554], [-0.921, 0.056, 1.877], [-0.231, -1.006, 2.057], [-0.15, -1.757, 3.299], [1.131, -2.284, 3.304], [-0.913, -2.647, 3.527], [-0.066, -0.961, 4.395], [0.38, -1.598, 0.846], [0.184, -0.879, -0.436], [1.025, 2.358, -0.671], [2.161, 1.583, -3.801], [-1.473, 1.678, -1.81], [-1.144, 0.236, -2.578], [-1.745, 1.528, 0.632], [-1.322, 0.455, 2.768], [1.229, -2.329, 1.068], [0.788, -1.351, -1.203]],
 "forces": [[2.356, 1.473, -16.151], [-0.573, 2.828, 3.641], [6.019, -0.848, -5.644], [-0.873, -0.076, 0.36], [-3.188, 1.615, -8.283], [-1.44, -0.539, 3.148], [-1.439, -0.354, 6.15], [-2.384, 4.84, -2.486], [2.588, -4.902, -3.731], [7.419, 4.699, 0.742], [0.109, -0.707, -0.157], [-5.355, -5.404, 0.882], [-0.986, 0.73, 0.056], [0.424, 2.061, -0.042], [4.124, -6.32, 3.479], [-2.717, -2.63, 15.449], [-3.07, 0.041, 1.598], [0.708, -0.123, 1.124], [1.353, 0.634, 1.634], [-0.136, 0.818, -0.654], [-0.928, 1.022, 0.444], [-1.645, 0.717, -1.086], [-0.366, 0.425, -0.476]]}

Bond to hydrogen, length, relaxed length, force on H away from its neighbour:
O1–H16 0.793 0.963 15.904
C3–H17 1.219 1.077 -3.326
C5–H18 1.116 1.092 -0.689
C5–H19 1.188 1.090 -2.078
C7–H20 1.063 1.081 0.661
C8–H21 1.055 1.079 1.114
C14–H22 1.142 1.080 -1.893
C15–H23 1.084 1.083 -0.052

NCc1ccc(-c2ccc(F)cc2)s1:

Energy above the relaxed shape: 0.318 eV

{"atoms": ["N", "C", "C", "C", "C", "C", "C", "C", "C", "C", "F", "C", "C", "S", "H", "H", "H", "H", "H", "H", "H", "H", "H", "H"],
 "positions": [[4.326, -1.314, -0.728], [3.89, 0.002, -0.291], [2.455, 0.297, -0.381], [1.806, 1.03, -1.369], [0.388, 1.047, -1.204], [-0.041, 0.297, -0.116], [-1.417, 0.125, 0.374], [-1.796, -0.997, 1.06], [-3.085, -1.231, 1.478], [-4.03, -0.284, 1.189], [-5.284, -0.502, 1.568], [-3.708, 0.857, 0.463], [-2.408, 1.051, 0.069], [1.287, -0.352, 0.706], [4.033, -1.446, -1.7], [3.902, -2.035, -0.197], [4.414, 0.758, -0.838], [4.199, 0.123, 0.745], [2.333, 1.512, -2.093], [-0.277, 1.539, -1.918], [-1.031, -1.786, 1.252], [-3.385, -2.155, 2.01], [-4.467, 1.574, 0.311], [-2.127, 1.983, -0.481]],
 "forces": [[0.402, 0.608, -1.321], [0.419, -0.349, 1.029], [-1.747, 0.538, -0.944], [-1.295, -1.708, 2.834], [0.078, -0.208, -0.157], [-0.326, 1.005, -0.807], [0.4, 0.407, -0.783], [1.421, -2.084, 0.708], [-0.51, -0.961, 0.658], [0.251, 0.188, -0.458], [-0.561, 0.137, 0.139], [-0.181, -0.598, 0.702], [0.614, 1.54, -0.8], [0.754, -0.444, 0.484], [0.143, -0.085, 0.451], [-0.486, -0.636, 0.55], [0.397, 0.352, -0.471], [0.174, -0.03, 0.13], [1.226, 1.287, -2.041], [0.146, -0.183, 0.417], [-0.694, 0.74, -0.121], [0.341, 0.748, -0.407], [-0.612, 0.666, -0.358], [-0.352, -0.932, 0.565]]}

Bond to hydrogen, length, relaxed length, force on H away from its neighbour:
N1–H15 1.024 1.012 -0.458
N1–H16 0.991 1.012 0.966
C2–H17 1.070 1.091 0.684
C2–H18 1.088 1.089 0.170
C4–H19 1.017 1.080 2.698
C5–H20 1.093 1.080 -0.444
C8–H21 1.116 1.082 -1.020
C9–H22 1.108 1.080 -0.912
C12–H23 1.055 1.080 0.944
C13–H24 1.118 1.081 -1.143

CC(=O)CCC=C=Cc1ccc([N+](=O)[O-])cc1:

Energy above the relaxed shape: 0.683 eV

{"atoms": ["C", "C", "O", "C", "C", "C", "C", "C", "C", "C", "C", "C", "N", "O", "O", "C", "C", "H", "H", "H", "H", "H", "H", "H", "H", "H", "H", "H", "H", "H"],
 "positions": [[-0.107, -0.262, -2.535], [0.863, 0.784, -2.057], [1.925, 0.492, -1.554], [0.445, 2.231, -2.245], [1.15, 3.177, -1.292], [0.727, 2.998, 0.144], [-0.181, 2.146, 0.54], [-1.077, 1.255, 0.904], [-0.772, -0.14, 1.249], [-1.937, -0.945, 1.63], [-1.575, -2.319, 1.943], [-0.274, -2.786, 1.878], [-0.008, -4.19, 2.209], [-0.956, -4.879, 2.556], [1.145, -4.585, 2.121], [0.787, -1.971, 1.506], [0.532, -0.646, 1.195], [0.37, -1.238, -2.55], [-0.954, -0.284, -1.846], [-0.495, -0.01, -3.521], [0.687, 2.489, -3.28], [-0.639, 2.308, -2.152], [0.964, 4.211, -1.588], [2.227, 3.016, -1.353], [1.219, 3.616, 0.888], [-2.12, 1.552, 0.959], [-2.826, -0.607, 1.666], [-2.37, -2.987, 2.237], [1.785, -2.379, 1.461], [1.344, -0.002, 0.888]],
 "forces": [[0.018, -0.017, -0.006], [-0.028, 0.006, -0.004], [0.014, -0.002, 0.001], [0.017, -0.007, 0.018], [0.009, 0.012, -0.02], [-0.018, -0.011, 0.008], [0.013, 0.082, -0.021], [0.184, 0.112, -0.059], [-2.396, -0.221, 0.403], [10.459, -4.14, -0.399], [-1.68, 1.838, -0.243], [-0.163, 0.408, -0.091], [-0.128, -0.003, 0.035], [0.024, -0.022, -0.007], [0.022, 0.026, -0.012], [0.046, -0.007, -0.002], [-0.368, -0.224, 0.105], [-0.008, 0.012, 0.001], [-0.003, -0.001, 0.002], [0.002, 0.002, 0.002], [-0.001, 0.002, -0.005], [-0.009, -0.003, 0.001], [0.002, -0.007, 0.004], [-0.001, -0.003, -0.002], [0.008, 0.005, 0.003], [0.03, 0.01, -0.005], [-6.09, 2.307, 0.26], [0.106, -0.201, 0.038], [-0.002, 0.006, -0.002], [-0.059, 0.04, -0.002]]}

Bond to hydrogen, length, relaxed length, force on H away from its neighbour:
C1–H18 1.086 1.086 -0.014
C1–H19 1.092 1.092 0.004
C1–H20 1.089 1.089 -0.002
C4–H21 1.094 1.094 0.005
C4–H22 1.091 1.091 0.009
C5–H23 1.091 1.091 -0.008
C5–H24 1.091 1.091 0.000
C6–H25 1.085 1.085 0.009
C8–H26 1.086 1.086 -0.026
C10–H27 0.952 1.081 6.517
C11–H28 1.079 1.079 0.057
C16–H29 1.079 1.079 -0.004
C17–H30 1.081 1.081 -0.020

C=C(C)[C@H]1NC(=O)[C@H]1c1ccc(C(F)(F)F)cc1:

Energy above the relaxed shape: 0.354 eV

{"atoms": ["C", "C", "C", "C", "N", "C", "O", "C", "C", "C", "C", "C", "C", "F", "F", "F", "C", "C", "H", "H", "H", "H", "H", "H", "H", "H", "H", "H", "H", "H"],
 "positions": [[2.566, 0.482, -1.307], [1.477, 1.152, -1.377], [1.292, 2.332, -0.472], [0.321, 0.878, -2.288], [0.46, -0.242, -3.211], [-0.589, -0.972, -2.728], [-1.049, -2.04, -3.025], [-0.924, 0.112, -1.682], [-0.914, -0.281, -0.242], [-0.096, -1.31, 0.22], [-0.071, -1.645, 1.569], [-0.87, -0.948, 2.466], [-0.882, -1.295, 3.924], [-2.063, -1.806, 4.299], [0.054, -2.192, 4.242], [-0.675, -0.214, 4.689], [-1.702, 0.075, 2.019], [-1.721, 0.402, 0.673], [2.677, -0.455, -2.03], [3.395, 0.616, -0.703], [0.426, 2.187, 0.176], [1.116, 3.241, -1.051], [2.167, 2.485, 0.155], [0.015, 1.803, -2.783], [1.054, -0.386, -4.011], [-1.856, 0.614, -1.937], [0.516, -1.864, -0.477], [0.562, -2.444, 1.92], [-2.328, 0.609, 2.72], [-2.371, 1.193, 0.322]],
 "forces": [[1.477, -5.068, -3.425], [-2.265, 2.242, 0.598], [-0.339, 0.28, 0.052], [0.108, -0.159, -0.055], [0.02, 0.005, -0.029], [-0.001, -0.021, 0.008], [-0.003, 0.01, -0.007], [0.026, 0.02, 0.003], [-0.016, 0.015, 0.041], [-0.007, 0.002, -0.015], [-0.01, 0.019, 0.004], [0.009, -0.012, 0.0], [-0.03, 0.003, 0.008], [0.014, 0.003, -0.004], [0.006, 0.003, -0.002], [0.007, -0.008, -0.005], [0.0, 0.009, 0.012], [-0.002, -0.009, -0.044], [-0.174, 1.957, 1.544], [1.146, 0.673, 1.247], [-0.002, 0.037, 0.013], [-0.011, 0.027, 0.022], [-0.027, -0.01, -0.03], [0.037, 0.004, 0.026], [-0.004, 0.0, 0.024], [0.01, 0.006, 0.0], [0.009, -0.003, -0.002], [0.014, -0.017, 0.007], [-0.003, 0.001, 0.006], [0.011, -0.01, 0.006]]}

Bond to hydrogen, length, relaxed length, force on H away from its neighbour:
C1–H19 1.189 1.081 -2.498
C1–H20 1.034 1.081 1.734
C3–H21 1.091 1.091 0.004
C3–H22 1.092 1.092 0.013
C3–H23 1.087 1.087 -0.040
C4–H24 1.093 1.093 -0.019
N5–H25 1.007 1.007 -0.021
C8–H26 1.089 1.089 -0.006
C10–H27 1.080 1.080 0.008
C11–H28 1.078 1.078 0.023
C17–H29 1.081 1.081 0.006
C18–H30 1.082 1.082 -0.016

C(=C/C1CC1)/C=N/Oc1ccccc1:

Energy above the relaxed shape: 8.430 eV

{"atoms": ["C", "C", "C", "C", "C", "C", "N", "O", "C", "C", "C", "C", "C", "C", "H", "H", "H", "H", "H", "H", "H", "H", "H", "H", "H", "H", "H"],
 "positions": [[-1.749, -0.446, 0.92], [-2.99, -0.912, 0.512], [-3.312, -1.608, -0.822], [-4.223, -2.831, -1.025], [-4.655, -1.238, -1.485], [-0.608, -0.31, 0.065], [0.475, 0.252, 0.501], [1.66, 0.213, -0.374], [2.601, 1.046, 0.058], [2.64, 1.606, 1.137], [3.752, 2.28, 1.652], [4.832, 2.179, 0.808], [4.756, 1.575, -0.353], [3.612, 1.151, -1.015], [-1.645, -0.459, 1.926], [-3.872, -1.12, 1.169], [-2.362, -1.634, -1.67], [-3.856, -3.466, -1.697], [-4.414, -3.2, -0.054], [-4.708, -1.37, -2.275], [-5.4, -0.784, -0.636], [-0.465, -0.505, -0.919], [1.729, 1.629, 2.003], [3.813, 2.708, 2.625], [5.773, 2.758, 1.055], [5.519, 1.624, -1.032], [3.749, 0.292, -1.696]],
 "forces": [[-2.866, -1.528, -2.976], [0.278, -2.062, -1.203], [2.788, 1.686, -3.545], [-0.175, 5.646, 3.435], [1.568, 0.245, 26.909], [2.519, 1.456, 1.182], [0.52, -0.039, 1.744], [-4.698, -1.465, -0.109], [0.498, -4.446, -11.687], [-2.929, 5.806, 14.02], [0.622, -0.913, -1.692], [2.459, 3.795, 4.341], [-1.016, -0.58, -4.925], [-0.148, -1.945, 4.562], [0.697, 1.015, 2.958], [1.227, 0.669, 0.155], [-2.615, 0.348, 2.608], [0.95, -2.27, -2.824], [-1.161, -0.589, 0.593], [-2.291, -2.081, -23.143], [1.568, -1.046, -3.101], [-0.937, -1.437, -3.144], [2.279, -0.603, -3.045], [-0.227, 0.33, 0.322], [-0.989, -1.065, -0.127], [2.735, -0.027, -1.01], [-0.659, 1.102, -0.295]]}

Bond to hydrogen, length, relaxed length, force on H away from its neighbour:
C1–H15 1.011 1.081 3.001
C2–H16 1.119 1.085 -1.000
C3–H17 1.274 1.079 -3.694
C4–H18 0.995 1.079 3.707
C4–H19 1.056 1.080 0.961
C5–H20 0.803 1.079 23.270
C5–H21 1.217 1.078 -3.512
C6–H22 1.013 1.086 3.197
C10–H23 1.257 1.077 -3.760
C11–H24 1.065 1.081 0.414
C12–H25 1.132 1.081 -1.394
C13–H26 1.023 1.081 2.710
C14–H27 1.105 1.081 -0.757

C/N=C\C=C/C=O:

Energy above the relaxed shape: 1.988 eV

{"atoms": ["C", "N", "C", "C", "C", "C", "O", "H", "H", "H", "H", "H", "H", "H"],
 "positions": [[-0.532, 1.425, 2.002], [-1.101, 0.061, 1.669], [-0.617, -0.425, 0.523], [0.394, 0.068, -0.388], [0.733, -0.457, -1.479], [0.327, -1.692, -2.014], [0.791, -2.273, -3.058], [-0.618, 2.186, 1.248], [0.506, 1.429, 2.166], [-0.975, 1.752, 2.838], [-1.074, -1.263, 0.253], [0.844, 1.277, -0.115], [1.556, -0.065, -2.032], [-0.43, -2.1, -1.34]],
 "forces": [[0.355, -1.832, -2.317], [2.08, 1.118, -2.74], [-0.033, 3.382, 3.41], [-0.842, 6.999, 5.943], [3.683, -0.966, -5.096], [0.194, -3.371, -2.617], [-1.609, 2.171, 3.601], [-0.726, 0.064, -0.697], [1.497, -0.592, 0.465], [-1.731, 1.11, 3.003], [-1.718, -3.669, -0.982], [-1.133, -4.032, -0.777], [0.335, 0.799, -0.462], [-0.353, -1.18, -0.731]]}

Bond to hydrogen, length, relaxed length, force on H away from its neighbour:
C1–H8 1.075 1.091 0.592
C1–H9 1.051 1.092 1.549
C1–H10 1.001 1.086 3.637
C3–H11 0.992 1.085 4.158
C4–H12 1.319 1.081 -4.244
C5–H13 1.066 1.083 0.792
C6–H14 1.093 1.099 0.234